## Isomers (calculated, gas phase, 298.15 K, machine-learned potential, ±0.3 kcal/mol)

### C7H10N2O2

isomer	relative enthalpy (kcal/mol)
C=C[C@@H]1CC(=O)N(C(N)=O)C1	0.0
C=CN1C[C@@H](C(N)=O)CC1=O	6.7
CN(C)[C@@H]1C[C@@H](C#N)C(=O)O1	29.5
CN(C)[C@@H]1C[C@@H](C#N)OC1=O	37.3
CON1CC[C@@H](C#N)CC1=O	60.1

### C12H17F2NO3

isomer	relative enthalpy (kcal/mol)
C#C[C@@H](OC(F)F)[C@@H]1CCCCCC[C@H]1[N+](=O)[O-]	0.0
C#C[C@@H](OC(F)F)[C@@H]1CCCCCC[C@@H]1[N+](=O)[O-]	0.1
C#C[C@@H](OC(F)F)[C@H]1CCCCCC[C@H]1[N+](=O)[O-]	0.1
C#C[C@@H](OC(F)F)[C@H]1CCCCCC[C@@H]1[N+](=O)[O-]	1.5

### C11H16F2N2S

isomer	relative enthalpy (kcal/mol)
CN(c1cc[nH]c1)[C@@H]1CSC[C@H](C(F)F)C1	0.0
CN(c1cc[nH]c1)[C@@H]1CSC[C@@H](C(F)F)C1	1.4